Calculated reaction enthalpies from bond strengths (gas phase, 298.15 K, bond dissociation enthalpies in kJ/mol, from a machine-learned potential, ±3 kJ/mol):

CC(=O)OCNC(=O)c1cccc(C(=O)O)c1 + chlorine, ClCl → O=C(O)Cl + CC(=O)OCNC(=O)c1cccc(Cl)c1: ΔH -67 kJ/mol
  broken: C-C in CC(=O)OCNC(=O)c1cccc(C(=O)O)c1 447, Cl-Cl in chlorine, ClCl 242
  formed: C-Cl in O=C(O)Cl 352, C-Cl in CC(=O)OCNC(=O)c1cccc(Cl)c1 404